Geometry, calculated (gas phase, Å, at the energy minimum)

29
C11H15N3
H 1.3852 -0.8971 -2.0646
C 0.8053 -0.4625 -1.2639
H -2.4476 0.1215 -0.3881
C -0.7655 -2.4467 -2.7716
N -1.2026 -1.0893 -2.4828
H -2.9397 0.0678 -2.5326
H 3.1783 -0.1652 2.3394
H -2.9519 -1.3772 -3.5444
H -0.3269 2.4284 3.4568
H -1.1079 -2.7241 -3.7671
C -2.6406 -0.9770 -2.5817
C 1.4585 0.1416 -0.2121
H -2.1616 1.5857 1.9624
C -0.1418 1.8676 2.5564
H -1.1717 -3.1677 -2.0492
H 0.3163 -2.5186 -2.7528
N -1.1913 1.4268 1.7735
C 1.0458 1.4837 1.9987
C 0.7111 0.7630 0.8000
N 3.0956 0.5264 3.0743
H -3.1694 -1.5334 -1.7938
H 3.0601 2.1416 1.7753
H 2.5407 0.1536 -0.1902
C 2.4170 1.7167 2.5476
C -1.3684 0.1224 -0.3594
C -0.6898 0.7469 0.6919
H 2.5087 0.1002 3.7810
H 2.3650 2.4542 3.3489
C -0.6108 -0.4894 -1.3518

Structure: CN(C)c1ccc2c(CN)c[nH]c2c1